# Conformers, calculated (gas phase, atoms numbered as in the SMILES, hydrogens last, machine-learned potential, ±0.1 kcal/mol)

## C[Si](C)(C)[C@@H]1N[C@@H](Sc2cnno2)[C@@H]2CC[C@H]21

conformer: shape | energy above the lowest (kcal/mol)
1: C1-Si2-C5-N6 -176°; N6-C7-S8-C9 -68°; C7-S8-C9-C10 8° | 0.00
2: C1-Si2-C5-N6 61°; N6-C7-S8-C9 -62°; C7-S8-C9-C10 165° | 0.38
3: C1-Si2-C5-N6 56°; N6-C7-S8-C9 -63°; C7-S8-C9-C10 169° | 0.41
4: C1-Si2-C5-N6 -65°; N6-C7-S8-C9 -179°; C7-S8-C9-C10 -172° | 0.51
5: C1-Si2-C5-N6 -56°; N6-C7-S8-C9 71°; C7-S8-C9-C10 125° | 0.75

## C[Si](C)(C)[C@@H]1N[C@H](Sc2cnno2)[C@@H]2CC[C@H]21

1: C1-Si2-C5-N6 -177°; N6-C7-S8-C9 -176°; C7-S8-C9-C10 163° | 0.00
2: C1-Si2-C5-N6 -58°; N6-C7-S8-C9 176°; C7-S8-C9-C10 3° | 0.08
3: C1-Si2-C5-N6 61°; N6-C7-S8-C9 49°; C7-S8-C9-C10 -141° | 0.37
4: C1-Si2-C5-N6 -175°; N6-C7-S8-C9 49°; C7-S8-C9-C10 -143° | 0.37
5: C1-Si2-C5-N6 -60°; N6-C7-S8-C9 68°; C7-S8-C9-C10 2° | 1.14

## C[Si](C)(C)[C@@H]1N[C@@H]2CC[C@@H]2CO1

1: C1-Si2-C5-N6 56°; Si2 on C5 equatorial; C8 on C7 axial; C9 on C10 axial | 0.00
2: C1-Si2-C5-N6 173° | 3.80
3: C1-Si2-C5-N6 -58° | 5.81

## C[Si](C)(C)[C@@H]1N[C@@H]2CC[C@H]2CO1

1: C1-Si2-C5-N6 -61°; Si2 on C5 equatorial; C8 on C7 equatorial; C9 on C10 equatorial | 0.00
2: C1-Si2-C5-N6 -54°; Si2 on C5 equatorial; C8 on C7 equatorial; C9 on C10 equatorial | 2.59

## C[Si](C)(C)[C@@H]1N[C@H]2CC[C@@H]2CO1

1: C1-Si2-C5-N6 -175° | 0.00
2: C1-Si2-C5-N6 -167°; Si2 on C5 axial; C8 on C7 equatorial; C9 on C10 equatorial | 1.50

## C[Si](C)(C)[C@@H]1N[C@H]2CC[C@H]2CO1

1: C1-Si2-C5-N6 177° | 0.00
2: C1-Si2-C5-N6 -174°; Si2 on C5 equatorial; C8 on C7 axial; C9 on C10 axial | 3.63
3: C1-Si2-C5-N6 55° | 4.11
4: C1-Si2-C5-N6 62° | 4.58
5: C1-Si2-C5-N6 -54° | 7.02